Calculated bonds broken and formed (isolated molecules, 298.15 K, bond dissociation enthalpies in kJ/mol, ±2 kJ/mol)

CS(=O)(=O)CC(O)C[N+](=O)[O-] + hydrogen peroxide (OO) → water (O) + CS(=O)(=O)CC(O)C(O)[N+](=O)[O-]; broken H-C in CS(=O)(=O)CC(O)C[N+](=O)[O-] 409, O-O in hydrogen peroxide (OO) 210; formed H-O in water (O) 496, C-O in CS(=O)(=O)CC(O)C(O)[N+](=O)[O-] 405; ΔH 619 - 901 = -282 kJ/mol